## Reaction enthalpies from bond strengths (computed, gas phase, 298.15 K, bond dissociation enthalpies in kJ/mol, from a machine-learned potential, ±1.8 kJ/mol)

OC(O)CBr + N → NBr + CC(O)O; broken Br-C in OC(O)CBr 300, N-H in N 449; formed Br-N in NBr 218, C-H in CC(O)O 432; ΔH 749 - 650 = 99 kJ/mol